**Proton affinities of CC(=O)Oc1cccc(C(=O)CC(C)(C)C)c1 (computed, isolated molecules, 298.15 K, machine-learned potential, ±3 kJ/mol)**

ion formed	atom	proton affinity (kJ/mol)
CC(=O)Oc1cccc(C(=[OH+])CC(C)(C)C)c1	O	882.2
CC(=[OH+])Oc1cccc(C(=O)CC(C)(C)C)c1	O	832.5
CC(=O)[OH+]c1cccc(C(=O)CC(C)(C)C)c1	O	758.4